Reaction energies, computed (gas phase, 298.15 K, ±4 kJ/mol)

reaction: type | heat of reaction (kJ/mol) | Gibbs energy of reaction (kJ/mol)
CC(C)(C)CC(=O)Nc1cccc(CN)c1 + O[N+](=O)[O-] = CC(C)(C)CC(=O)Nc1cc(CN)cc([N+](=O)[O-])c1 + O: nitration of the aromatic ring with nitric acid | -128.5 | -121.9